## Computed bond strengths of CC(=O)NC(C)N=O (isolated molecules, 298.15 K, some bonds left out, ±0.5 kcal/mol)

bond  radicals formed                           bond dissociation enthalpy (kcal/mol)
C-H   [CH2]C(=O)NC(C)N=O + hydrogen atom ([H])  98.4
C-N   acetyl radical (C[C]=O) + CC([NH])N=O     96.0
C-C   methyl radical ([CH3]) + CC(N=O)N[C]=O    89.4
C-H   C[C](N=O)NC(C)=O + hydrogen atom ([H])    69.4
C-N   CC([NH])=O + C[CH]N=O                     67.0
C-C   CC(=O)N[CH]N=O + methyl radical ([CH3])   60.6
C-N   C[CH]NC(C)=O + [N]=O                      35.8